## Geometry, calculated (isolated molecules, Å, at the energy minimum)

### CC(C)(C)c1ncccc1C1CC1, C12H17N

30
C12H17N
H -0.29 -1.75 -1.54
H -1.43 -3.12 0.98
C -1.15 1.96 -0.08
H 0.79 3.28 -1.43
H -1.02 2.38 0.91
C 1.80 -1.27 2.33
H 0.85 0.29 -2.36
H 1.32 3.04 0.25
H -1.92 1.19 -0.03
C 1.17 2.55 -0.71
C -2.11 -1.50 -0.35
C -0.63 -1.67 -0.51
H -2.45 -0.92 0.50
C 0.69 0.35 0.40
H -1.64 -3.63 -0.75
C 0.17 1.40 -0.60
N 1.51 0.87 1.32
H -2.72 -1.39 -1.24
H 2.27 -1.88 3.09
C 0.34 -1.02 0.43
H -1.51 2.74 -0.75
H 2.14 2.20 -1.06
C 2.04 0.09 2.26
H 2.69 0.58 2.98
H -0.90 0.21 -2.10
H -0.17 1.69 -2.70
H 0.71 -2.87 1.42
C -1.48 -2.82 -0.05
C 0.93 -1.81 1.40
C -0.03 0.85 -2.02

Rotational constants (GHz): 0.964, 0.843, 0.516

### COC(=O)[C@@H]1[C@@H](C(=O)OC)CCC[C@@H]1S(N)(=O)=O, C10H17NO6S

35
C10H17NO6S
H 1.88 4.19 -1.44
C 2.60 3.45 -1.08
H 1.11 0.49 0.95
H 3.39 3.94 -0.52
H -1.91 1.61 2.97
C 0.12 -2.21 -3.21
H 0.94 -1.66 -3.68
C 0.32 0.97 0.39
O 0.59 1.95 -1.80
H -2.91 0.41 1.08
H -2.02 -1.59 0.13
H -0.63 -2.48 -3.94
O 1.97 2.56 -0.15
O 0.75 -1.48 2.21
H -0.55 0.50 3.01
H -0.02 -4.13 0.71
C -1.34 -0.96 0.69
H 0.51 -3.10 -2.72
H -1.26 2.40 0.73
C -0.53 1.84 1.33
O -0.55 -1.38 -2.25
C -1.27 0.98 2.35
O 1.43 -1.09 -1.23
H 1.14 -3.00 0.20
O -1.28 -2.90 2.41
N 0.17 -3.17 0.44
C -2.13 -0.08 1.67
C 0.96 1.85 -0.66
C 0.24 -0.89 -1.30
H -1.32 0.45 -0.88
C -0.55 -0.07 -0.30
S -0.36 -2.15 1.61
H 3.00 2.90 -1.92
H -2.62 -0.72 2.40
H 0.11 2.56 1.82

Rotational constants (GHz): 0.532, 0.332, 0.250

### COC(=O)[C@@H]1[C@@H](C(=O)OC)CCC[C@H]1S(N)(=O)=O, C10H17NO6S

35
C10H17NO6S
S 1.17 -2.51 1.23
H -0.43 -1.73 -2.79
H -0.36 0.71 -3.17
O -1.82 2.37 -1.62
O 0.21 -2.55 2.29
H -0.56 -2.18 -0.23
C -0.60 0.44 -1.04
C 0.20 0.27 -2.34
O 0.13 0.34 2.46
H -1.00 -0.55 3.95
O -1.85 -0.04 1.47
H 2.20 -1.36 -1.27
O -0.32 2.57 0.04
C 1.22 -1.83 -1.42
C -0.88 1.90 -0.79
H -2.90 3.97 -2.18
C 0.15 -0.17 0.15
C 0.50 -1.19 -2.60
H -1.57 -0.07 -1.15
H 1.13 0.84 -2.25
H 3.24 -2.04 1.83
C -0.65 0.04 1.41
H -2.47 3.94 -0.44
H -1.35 1.17 3.65
C -0.56 0.42 3.71
H 1.11 0.33 0.26
H 2.15 -0.85 2.34
C -2.12 3.76 -1.45
H 1.40 -2.89 -1.59
H 1.12 -1.29 -3.50
H -1.24 4.36 -1.64
N 2.41 -1.50 1.62
H 0.18 0.70 4.44
O 1.77 -3.71 0.75
C 0.40 -1.66 -0.14

Rotational constants (GHz): 0.610, 0.300, 0.225

### COC(=O)[C@@H]1[C@H](C(=O)OC)CCC[C@@H]1S(N)(=O)=O, C10H17NO6S

35
C10H17NO6S
O -1.17 -3.04 0.66
H -1.46 -0.83 3.01
O 1.11 1.32 -2.03
H -3.69 -2.30 -1.01
C 0.05 1.38 0.14
H 0.29 0.87 3.55
C -1.45 -0.46 0.90
O 1.55 3.03 -0.65
H 2.81 4.48 -1.26
H 0.07 -1.21 2.21
H 0.69 -3.36 -2.74
H -1.13 0.13 -1.15
H -0.78 2.09 0.18
C -0.75 -0.49 2.25
C -0.53 0.01 -0.25
C 0.73 1.40 1.52
C 1.10 -2.84 -1.88
O 0.19 -1.77 -1.61
S -2.20 -2.05 0.60
H 1.62 0.77 1.49
O 1.58 -1.13 0.03
H 3.18 2.86 -1.91
H 1.82 3.78 -2.57
C 0.55 -1.00 -0.57
H -2.31 0.22 0.94
H 1.05 2.42 1.73
O -3.36 -2.16 1.44
C 0.96 1.87 -0.97
C -0.22 0.90 2.59
H -1.06 1.59 2.69
H 2.08 -2.43 -2.12
N -2.77 -1.90 -0.93
H -2.11 -2.24 -1.62
C 2.40 3.57 -1.67
H 1.17 -3.49 -1.02

Rotational constants (GHz): 0.647, 0.284, 0.237

### C=C/C(CBr)=N/O, C4H6BrNO

13
C4H6BrNO
C 0.81 0.79 -0.75
C -0.95 -0.21 0.84
H 1.16 -3.10 0.72
H -0.98 -0.92 1.65
H 1.77 0.61 -1.22
H 0.57 2.71 -1.58
N 1.06 -1.38 0.05
C 0.15 1.93 -0.95
H -1.11 0.80 1.19
Br -2.48 -0.63 -0.30
H -0.82 2.12 -0.53
C 0.32 -0.32 0.06
O 0.51 -2.40 0.82

Rotational constants (GHz): 2.123, 1.320, 0.874

### O=C(Nc1nnn[nH]1)[C@@H](Cc1cccnn1)[C@@H]1CS1, C10H11N7OS

30
C10H11N7OS
N -0.74 -3.82 1.14
C 0.00 -3.12 0.28
H 0.81 -1.32 -0.37
H -0.22 0.84 3.28
H 1.61 3.14 -3.80
C 2.34 1.21 -3.18
C -1.94 1.80 2.39
H -2.54 1.74 1.49
H 3.13 1.15 -3.91
H -0.97 2.09 -0.03
H -1.25 -3.48 1.94
C 1.49 2.32 -3.11
C -0.58 1.25 2.35
N 1.32 0.18 -1.41
H -2.49 1.73 3.32
N 2.26 0.18 -2.35
N 0.49 -3.91 -0.64
C -0.04 0.53 1.13
O -1.10 -1.38 2.16
H 1.05 0.62 1.13
C 0.47 1.20 -1.29
C 0.52 2.31 -2.13
N 0.23 -1.76 0.35
H -0.17 3.13 -2.00
C -0.57 1.09 -0.21
H -1.40 0.47 -0.57
C -0.36 -0.96 1.28
N -0.72 -5.11 0.74
N 0.01 -5.15 -0.32
S -0.64 3.06 2.35

Rotational constants (GHz): 0.403, 0.255, 0.162